Distorted molecules, calculated forces (eV/Å, ±0.009) and positions (Å). Atoms in the order of the SMILES, hydrogens last

# CC(C)(C)C[C@H](C#N)C1CC1

Energy above the relaxed shape: 5.765 eV

28
forces, positions
C -2.201 -5.624 3.477 0.083 -2.062 1.035
C 0.544 6.495 -1.998 0.779 -0.869 1.118
C -2.553 -4.424 -0.437 0.091 0.096 2.163
C 0.878 2.737 -3.577 2.253 -1.015 1.484
C 0.762 3.149 6.480 0.688 -0.212 -0.395
C -3.630 -1.748 3.485 -0.582 0.098 -0.974
C -3.437 -11.482 -9.236 -1.155 -1.098 -1.465
N 2.505 9.414 7.438 -1.460 -2.180 -2.290
C 4.458 3.841 -5.079 -0.688 1.150 -1.870
C -1.707 -1.297 0.573 -0.736 2.618 -1.402
C -3.778 -0.733 1.330 -1.840 1.961 -2.231
H 0.050 -0.565 -0.828 0.564 -2.765 0.393
H -0.576 -0.104 -1.172 0.267 -2.505 2.084
H 1.376 0.772 -0.274 -1.043 -2.146 0.939
H 2.127 0.198 0.424 -1.052 0.186 1.967
H 1.748 4.297 -0.447 0.600 0.926 2.356
H -0.669 -0.794 -0.412 0.249 -0.312 3.180
H -1.569 -0.807 -0.553 2.935 -0.097 1.605
H 0.036 -2.338 5.128 2.323 -1.457 2.349
H -0.072 -0.179 -0.946 2.821 -1.696 0.872
H 3.031 -3.418 -3.641 1.384 -0.631 -0.927
H -0.119 1.149 0.251 1.228 0.708 -0.248
H 0.579 -0.087 0.723 -1.354 0.376 -0.224
H -1.626 0.399 0.664 0.158 1.026 -2.648
H 0.095 -0.093 -0.489 -0.985 2.791 -0.348
H 0.966 0.454 -0.583 -0.193 3.394 -1.854
H 1.850 1.201 -2.128 -2.748 1.601 -1.500
H 0.930 -0.416 1.825 -2.187 2.230 -3.290

# COC(=O)/C=[N+](\C)[O-]

Energy above the relaxed shape: 0.334 eV

15
forces, positions
C 0.366 -3.547 -1.035 1.058 1.092 2.431
O -0.668 0.551 0.071 0.313 1.312 1.242
C 2.198 -1.419 0.453 0.122 0.260 0.443
O -0.976 1.031 -0.004 0.668 -0.829 0.641
C -1.270 1.284 -1.294 -0.610 0.652 -0.718
N -1.216 0.865 0.454 -0.896 -0.149 -1.734
C 1.452 0.992 -2.237 -0.524 -1.574 -1.698
O 1.112 -0.795 0.904 -1.615 0.273 -2.715
H 0.157 2.442 1.179 1.073 1.973 2.940
H -0.637 0.349 0.340 2.071 0.722 2.160
H 0.340 0.417 -0.437 0.562 0.317 3.054
H 0.487 -0.994 0.275 -1.009 1.682 -0.844
H -0.051 -0.429 -0.101 -0.941 -1.926 -2.628
H -0.761 -0.215 0.157 0.583 -1.613 -1.728
H -0.533 -0.533 1.274 -0.899 -2.066 -0.858

# N#CCOCc1ccc(C(F)(F)F)cc1

Energy above the relaxed shape: 0.830 eV

23
forces, positions
N 0.024 0.032 0.013 -2.568 -1.096 -3.403
C -0.026 -0.044 -0.018 -1.988 -0.164 -3.037
C -0.017 0.014 0.019 -1.255 1.003 -2.511
O 0.016 -0.004 -0.017 -1.933 1.614 -1.443
C -0.027 0.003 -0.003 -2.132 0.749 -0.327
C 0.006 -0.030 0.022 -0.836 0.281 0.276
C 0.037 0.073 -0.003 -0.501 -1.070 0.295
C 0.030 -0.146 0.044 0.705 -1.491 0.847
C 0.288 0.536 0.538 1.580 -0.552 1.375
C 1.224 0.954 1.591 2.906 -0.994 1.922
F -1.545 -2.917 -3.422 3.434 -0.015 3.078
F 0.272 1.138 0.172 2.851 -2.228 2.430
F -0.340 0.405 1.073 3.850 -1.006 0.969
C 0.011 0.109 -0.016 1.260 0.803 1.356
C 0.007 -0.009 -0.028 0.055 1.214 0.810
H 0.011 0.005 -0.001 -0.255 0.669 -2.222
H 0.002 -0.004 0.002 -1.163 1.750 -3.294
H 0.002 -0.006 0.004 -2.745 -0.107 -0.622
H 0.009 -0.009 -0.004 -2.696 1.349 0.384
H 0.006 -0.008 0.001 -1.183 -1.797 -0.125
H -0.007 -0.021 -0.002 0.960 -2.540 0.866
H 0.012 -0.058 0.028 1.945 1.526 1.775
H 0.006 -0.014 0.009 -0.201 2.265 0.791

# COc1ccc(CC(=O)CP(C)C)cc1

Energy above the relaxed shape: 0.710 eV

32
forces, positions
C 0.558 2.399 0.413 5.094 -0.395 -0.072
O -0.813 0.129 -0.462 4.376 0.611 -0.756
C 0.358 1.131 -1.038 3.082 0.804 -0.351
C 1.514 -0.721 0.223 2.346 1.807 -1.064
C 0.155 0.518 -0.926 1.068 2.130 -0.705
C -1.258 0.029 0.504 0.469 1.470 0.354
C -0.760 -1.261 -1.522 -0.967 1.798 0.692
C 1.816 1.368 0.268 -2.005 1.174 -0.353
O -0.438 -0.544 -0.107 -2.807 1.931 -0.850
C -0.144 0.144 -0.686 -1.856 -0.284 -0.713
P -0.381 -0.948 0.105 -2.432 -1.276 0.717
C 0.178 1.718 -2.344 -2.338 -2.943 -0.102
C 2.254 2.488 -2.296 -4.269 -1.013 0.611
C 1.384 0.310 -0.785 1.153 0.488 1.037
C -2.640 0.699 0.431 2.510 0.158 0.699
H 0.557 -0.198 -0.120 6.047 -0.410 -0.558
H 0.229 -0.393 0.220 5.201 -0.051 0.955
H -0.951 -1.823 -0.102 4.629 -1.320 -0.119
H -0.207 -0.012 -0.083 2.892 2.318 -1.847
H 0.181 -0.301 0.438 0.529 2.885 -1.292
H -0.064 -0.252 1.133 -1.248 1.333 1.605
H 0.176 0.305 -0.004 -1.215 2.847 0.719
H 0.476 0.099 0.599 -2.465 -0.491 -1.624
H -0.803 0.338 0.119 -0.784 -0.554 -0.881
H 1.046 0.005 1.250 -2.913 -2.913 -1.099
H -0.761 -1.432 1.337 -2.817 -3.658 0.473
H -0.450 0.022 -0.055 -1.283 -3.215 -0.258
H -0.104 0.006 0.216 -4.439 0.037 0.853
H -0.175 -0.452 0.219 -4.605 -1.112 -0.424
H -1.597 -1.883 1.815 -4.722 -1.600 1.301
H -0.149 -0.489 0.635 0.650 0.006 1.837
H 0.812 -0.998 0.609 2.992 -0.538 1.308